Computed conformers (gas phase, atoms numbered as in the SMILES, hydrogens last, ±0.004 eV)

C(=N\c1nnno1)/[C@H]1NC[C@H]2C[C@H]3CCC[C@H]3[C@H]21:

conformer	shape	energy above the lowest (eV)
1	C1-N2-C3-N4 -37°; N2-C1-C8-N9 161°	0.000
2	C1-N2-C3-N4 -33°; N2-C1-C8-N9 18°	0.020
3	C1-N2-C3-N4 36°; N2-C1-C8-N9 -2°	0.050
4	C1-N2-C3-N4 -38°; N2-C1-C8-N9 170°	0.061
5	C1-N2-C3-N4 29°; N2-C1-C8-N9 1°	0.069

C(=N\c1nnno1)/[C@H]1NC[C@H]2C[C@@H]3CCC[C@@H]3[C@@H]21:

conformer	shape	energy above the lowest (eV)
1	C1-N2-C3-N4 -39°; N2-C1-C8-N9 134°	0.000
2	C1-N2-C3-N4 40°; N2-C1-C8-N9 139°	0.014
3	C1-N2-C3-N4 -34°; N2-C1-C8-N9 -9°; hydrogen bond N9-H···N2 2.26 Å	0.015
4	C1-N2-C3-N4 -33°; N2-C1-C8-N9 -8°; hydrogen bond N9-H···N2 2.26 Å	0.073

NC(=O)[C@](Cl)(CCCO)[C@](F)(C#CBr)S(=O)(=O)c1onnc1O:

conformer	shape	energy above the lowest (eV)
1	H24-N1-C2-O3 7°; N1-C2-C4-Cl5 -34°; C2-C4-C6-C7 59°; C4-C6-C7-C8 -173°; C6-C7-C8-O9 59°; hydrogen bond O23-H···O3 1.73 Å	0.000
2	H24-N1-C2-O3 171°; N1-C2-C4-Cl5 -16°; C2-C4-C6-C7 70°; C4-C6-C7-C8 -67°; C6-C7-C8-O9 -58°; hydrogen bond O9-H···O3 2.00 Å; hydrogen bond O23-H···O17 2.03 Å	0.021
3	H24-N1-C2-O3 0°; N1-C2-C4-Cl5 37°; C2-C4-C6-C7 53°; C4-C6-C7-C8 68°; C6-C7-C8-O9 -92°; hydrogen bond N1-H···O9 1.94 Å; hydrogen bond O23-H···O3 1.73 Å	0.038
4	H24-N1-C2-O3 179°; N1-C2-C4-Cl5 -34°; C2-C4-C6-C7 60°; C4-C6-C7-C8 -175°; C6-C7-C8-O9 -177°; hydrogen bond O23-H···O3 1.71 Å	0.044
5	H24-N1-C2-O3 6°; N1-C2-C4-Cl5 -30°; C2-C4-C6-C7 177°; C4-C6-C7-C8 173°; C6-C7-C8-O9 -56°	0.250

NC(=O)[C@](Cl)(CCCO)[C@@](F)(C#CBr)S(=O)(=O)c1onnc1O:

conformer	shape	energy above the lowest (eV)
1	H24-N1-C2-O3 174°; N1-C2-C4-Cl5 -20°; C2-C4-C6-C7 71°; C4-C6-C7-C8 -67°; C6-C7-C8-O9 -58°; hydrogen bond O9-H···O3 1.97 Å; hydrogen bond O23-H···O16 2.03 Å	0.000
2	H24-N1-C2-O3 -1°; N1-C2-C4-Cl5 -22°; C2-C4-C6-C7 72°; C4-C6-C7-C8 -63°; C6-C7-C8-O9 -60°; hydrogen bond O9-H···O3 1.99 Å; hydrogen bond O23-H···O17 2.15 Å	0.045
3	H24-N1-C2-O3 180°; N1-C2-C4-Cl5 -14°; C2-C4-C6-C7 58°; C4-C6-C7-C8 176°; C6-C7-C8-O9 -62°; hydrogen bond O23-H···O16 1.99 Å	0.121
4	H24-N1-C2-O3 172°; N1-C2-C4-Cl5 -20°; C2-C4-C6-C7 75°; C4-C6-C7-C8 -62°; C6-C7-C8-O9 -172°; hydrogen bond O23-H···O17 2.03 Å	0.166
5	H24-N1-C2-O3 -8°; N1-C2-C4-Cl5 -69°; C2-C4-C6-C7 -66°; C4-C6-C7-C8 -178°; C6-C7-C8-O9 -65°; hydrogen bond O23-H···O16 2.02 Å	0.236

N#Cc1ncc(C2CC2)cn1:

conformer	shape	energy above the lowest (eV)
1	C5-C6-C7-C8 35°	0.000
2	C5-C6-C7-C8 -127°	0.043

NC(=O)C(O)(O)Cc1ccc(Cl)cc1:

conformer	shape	energy above the lowest (eV)
1	H15-N1-C2-O3 -178°; N1-C2-C4-O5 148°; C2-C4-O5-H17 21°; C2-C4-O6-H18 82°; C2-C4-C7-C8 61°; hydrogen bond O5-H···O3 2.05 Å	0.000
2	H15-N1-C2-O3 -162°; N1-C2-C4-O5 -46°; C2-C4-O5-H17 -85°; C2-C4-O6-H18 -11°; C2-C4-C7-C8 55°; hydrogen bond O6-H···O3 1.96 Å	0.012
3	H15-N1-C2-O3 -163°; N1-C2-C4-O5 -159°; C2-C4-O5-H17 -8°; C2-C4-O6-H18 176°; C2-C4-C7-C8 -176°; hydrogen bond O5-H···O3 2.01 Å	0.014
4	H15-N1-C2-O3 6°; N1-C2-C4-O5 158°; C2-C4-O5-H17 14°; C2-C4-O6-H18 94°; C2-C4-C7-C8 -174°; hydrogen bond O5-H···O3 2.00 Å	0.046